Relaxed molecules, computed positions (Å). Atoms in the order of the SMILES, hydrogens last

Positions:
C1 -1.320 -3.530 1.122
C2 -2.068 -2.224 1.386
C3 -1.767 -1.221 0.314
N4 -2.592 -1.180 -0.737
C5 -2.266 -0.315 -1.698
C6 -1.152 0.502 -1.629
C7 -0.358 0.396 -0.486
C8 0.861 1.210 -0.289
C9 1.855 0.761 0.583
C10 3.014 1.503 0.768
C11 3.188 2.708 0.096
C12 2.197 3.168 -0.764
C13 1.042 2.422 -0.958
N14 -0.669 -0.477 0.479
H15 -1.524 -4.257 1.906
H16 -1.626 -3.959 0.169
H17 -0.246 -3.352 1.090
H18 -3.142 -2.404 1.401
H19 -1.764 -1.809 2.344
H20 -2.925 -0.281 -2.558
H21 -0.906 1.173 -2.435
H22 1.704 -0.171 1.107
H23 3.781 1.142 1.438
H24 4.089 3.288 0.244
H25 2.321 4.110 -1.280
H26 0.271 2.800 -1.615

Bonds of each atom but hydrogen, with their lengths:
C1: C2 1.528, H15 1.088, H16 1.089, H17 1.089
C2: C1 1.528, C3 1.499, H18 1.089, H19 1.087
C3: C2 1.499, N4 1.337, N14 1.337
N4: C3 1.337, C5 1.333
C5: N4 1.333, C6 1.383, H20 1.084
C6: C5 1.383, C7 1.396, H21 1.077
C7: C6 1.396, C8 1.479, N14 1.338
C8: C7 1.479, C9 1.396, C13 1.396
C9: C8 1.396, C10 1.389, H22 1.080
C10: C9 1.389, C11 1.391, H23 1.081
C11: C10 1.391, C12 1.390, H24 1.082
C12: C11 1.390, C13 1.389, H25 1.081
C13: C8 1.396, C12 1.389, H26 1.081
N14: C3 1.337, C7 1.338

Aromatic bonds: C3:N4, C3:N14, N4:C5, C5:C6, C6:C7, C7:N14, C8:C9, C8:C13, C9:C10, C10:C11, C11:C12, C12:C13

SMILES: CCc1nccc(-c2ccccc2)n1

Positions:
C1 -2.930 -1.007 2.012
O2 -1.957 -0.239 1.340
C3 -0.645 -0.671 1.672
C4 0.351 0.173 0.937
C5 0.498 0.150 -0.394
C6 -0.359 -0.718 -1.284
N7 -1.555 -0.045 -1.801
C8 1.459 1.029 -1.108
C9 2.667 1.609 -0.442
C10 2.832 0.501 -1.447
H11 -2.851 -2.066 1.743
H12 -2.827 -0.913 3.097
H13 -3.903 -0.634 1.710
H14 -0.540 -1.731 1.413
H15 -0.495 -0.582 2.753
H16 0.933 0.875 1.522
H17 0.234 -1.059 -2.134
H18 -0.691 -1.603 -0.745
H19 -2.086 0.295 -1.007
H20 -1.288 0.766 -2.343
H21 1.011 1.643 -1.883
H22 2.840 1.363 0.594
H23 2.973 2.604 -0.729
H24 3.084 -0.476 -1.062
H25 3.248 0.740 -2.413

Bonds of each atom but hydrogen, with their lengths:
C1: O2 1.410, H11 1.095, H12 1.094, H13 1.085
O2: C1 1.410, C3 1.421
C3: O2 1.421, C4 1.498, H14 1.096, H15 1.095
C4: C3 1.498, C5 1.339, H16 1.083
C5: C4 1.339, C6 1.510, C8 1.485
C6: C5 1.510, N7 1.467, H17 1.091, H18 1.088
N7: C6 1.467, H19 1.014, H20 1.011
C8: C5 1.485, C9 1.496, C10 1.510, H21 1.086
C9: C8 1.496, C10 1.505, H22 1.079, H23 1.080
C10: C8 1.510, C9 1.505, H24 1.080, H25 1.079

Double bond: C4=C5

SMILES: COC/C=C(\CN)C1CC1